Geometry and vibrations (computed, gas phase, Å, at the energy minimum)

O=C(O[C@H]1Cc2cnoc2C1)[C@@H]1CC[C@@H]1Cc1nncc(F)c1O, C16H16FN3O4:

Harmonic vibrations (cm^-1): 33, 40, 48, 74, 85, 90, 105, 107, 122, 150, 194, 225, 230, 244, 262, 270, 284, 298, 312, 337, 378, 413, 452, 472, 479, 501, 547, 587, 594, 600, 628, 639, 641, 644, 672, 718, 737, 760, 772, 779, 803, 858, 861, 879, 885, 899, 900, 915, 922, 929, 953, 964, 972, 987, 1004, 1023, 1045, 1059, 1080, 1090, 1099, 1121, 1162, 1183, 1196, 1199, 1208, 1222, 1228, 1242, 1249, 1264, 1268, 1278, 1289, 1294, 1298, 1306, 1322, 1330, 1356, 1368, 1375, 1389, 1407, 1413, 1416, 1476, 1477, 1484, 1492, 1505, 1517, 1521, 1608, 1660, 1663, 1785, 3031, 3056, 3062, 3063, 3071, 3076, 3094, 3115, 3118, 3121, 3126, 3135, 3147, 3203, 3248, 3730
Zero-point energy: 195.3 kcal/mol
Entropy at 298.15 K (vibrations below 60 cm^-1 counted as 60): 605.2 J/(mol K)
Rotational constants (GHz): 0.349, 0.248, 0.192

40
O=C(O[C@H]1Cc2cnoc2C1)[C@@H]1CC[C@@H]1Cc1nncc(F)c1O
O -0.882 0.290 2.884
C -0.597 -0.494 2.014
O 0.576 -0.427 1.335
C 1.425 0.677 1.686
C 2.768 0.400 0.964
C 2.595 1.177 -0.306
C 3.078 1.423 -1.612
N 2.365 2.342 -2.226
O 1.373 2.748 -1.304
C 1.552 2.026 -0.200
C 0.833 1.988 1.100
C -1.442 -1.659 1.605
C -0.879 -3.019 2.123
C -0.442 -3.373 0.686
C -1.337 -2.229 0.159
C -0.798 -1.427 -1.011
C -1.456 -0.095 -1.214
N -2.522 0.204 -0.478
N -3.126 1.389 -0.594
C -2.650 2.275 -1.460
C -1.545 2.018 -2.254
F -1.088 2.930 -3.116
C -0.910 0.804 -2.146
O 0.172 0.446 -2.859
H 1.514 0.720 2.768
H 2.899 -0.671 0.828
H 3.606 0.773 1.556
H 3.894 0.976 -2.156
H -0.250 1.936 1.022
H 1.084 2.846 1.725
H -2.451 -1.418 1.922
H -1.683 -3.653 2.487
H -0.099 -2.968 2.880
H 0.612 -3.150 0.523
H -0.654 -4.379 0.332
H -2.329 -2.605 -0.088
H 0.272 -1.256 -0.896
H -0.909 -2.019 -1.925
H -3.165 3.223 -1.524
H 0.596 1.232 -3.229

O=C(O[C@H]1Cc2ncccc2[C@H](NO)N1)C1CCCC1, C14H19N3O3:

Harmonic vibrations (cm^-1): 16, 17, 23, 35, 64, 86, 104, 136, 154, 184, 234, 264, 273, 284, 312, 318, 334, 367, 425, 444, 484, 495, 520, 535, 548, 587, 627, 675, 686, 729, 738, 776, 801, 809, 820, 846, 854, 866, 873, 886, 925, 940, 949, 960, 964, 971, 994, 999, 1014, 1036, 1038, 1058, 1067, 1085, 1093, 1105, 1143, 1166, 1186, 1198, 1210, 1223, 1240, 1245, 1246, 1270, 1271, 1294, 1304, 1321, 1329, 1342, 1350, 1352, 1355, 1370, 1378, 1389, 1410, 1431, 1466, 1484, 1488, 1490, 1496, 1497, 1505, 1518, 1544, 1630, 1641, 1766, 2960, 3037, 3042, 3048, 3059, 3064, 3081, 3104, 3108, 3117, 3121, 3127, 3127, 3174, 3188, 3209, 3479, 3549, 3829
Zero-point energy: 206.4 kcal/mol
Entropy at 298.15 K (vibrations below 60 cm^-1 counted as 60): 570.0 J/(mol K)
Rotational constants (GHz): 0.630, 0.191, 0.169

39
O=C(O[C@H]1Cc2ncccc2[C@H](NO)N1)C1CCCC1
O 1.663 -1.705 -0.659
C 0.736 -1.420 0.065
O -0.274 -0.622 -0.311
C -0.211 -0.133 -1.697
C -1.546 0.524 -1.943
C -1.649 1.827 -1.207
N -2.884 2.281 -0.962
C -3.004 3.438 -0.314
C -1.919 4.189 0.125
C -0.645 3.710 -0.131
C -0.498 2.508 -0.816
C 0.885 1.972 -1.096
N 1.704 3.028 -1.680
O 1.185 3.350 -2.976
N 0.851 0.781 -1.927
C 0.523 -1.938 1.461
C -0.542 -3.068 1.434
C -0.043 -4.075 2.467
C 1.467 -4.055 2.251
C 1.785 -2.564 2.089
H -0.057 -1.004 -2.328
H -2.359 -0.127 -1.632
H -1.642 0.706 -3.014
H -4.016 3.778 -0.134
H -2.076 5.119 0.652
H 0.234 4.257 0.182
H 1.377 1.775 -0.133
H 2.619 2.637 -1.882
H 0.951 4.275 -2.880
H 1.733 0.288 -1.881
H 0.150 -1.109 2.061
H -1.543 -2.691 1.627
H -0.550 -3.541 0.449
H -0.488 -5.061 2.342
H -0.279 -3.724 3.475
H 1.709 -4.587 1.329
H 2.028 -4.518 3.061
H 2.662 -2.389 1.471
H 1.962 -2.113 3.065

O=C(O[C@H]1Cc2ncncc21)[C@@]1(O)COCCC[C@H]1C(F)(F)F, C14H15F3N2O4:

Harmonic vibrations (cm^-1): 17, 32, 51, 67, 78, 89, 111, 136, 173, 182, 193, 210, 231, 248, 274, 298, 309, 319, 329, 340, 355, 380, 437, 443, 467, 479, 487, 530, 540, 552, 560, 585, 609, 668, 694, 714, 746, 778, 808, 820, 840, 857, 876, 910, 926, 948, 952, 960, 975, 998, 1013, 1027, 1055, 1078, 1093, 1100, 1121, 1137, 1142, 1161, 1164, 1170, 1188, 1194, 1200, 1219, 1234, 1247, 1267, 1272, 1290, 1306, 1316, 1318, 1344, 1357, 1369, 1375, 1384, 1405, 1413, 1416, 1419, 1437, 1463, 1474, 1488, 1497, 1505, 1520, 1628, 1642, 1778, 3005, 3036, 3053, 3060, 3079, 3084, 3085, 3104, 3109, 3110, 3115, 3147, 3194, 3200, 3838
Zero-point energy: 183.0 kcal/mol
Entropy at 298.15 K (vibrations below 60 cm^-1 counted as 60): 599.9 J/(mol K)
Rotational constants (GHz): 0.512, 0.176, 0.165

38
O=C(O[C@H]1Cc2ncncc21)[C@@]1(O)COCCC[C@H]1C(F)(F)F
O 1.046 -0.080 1.256
C 0.016 0.468 0.948
O -1.185 0.106 1.414
C -1.154 -1.003 2.319
C -2.594 -1.551 2.598
C -2.074 -2.860 2.037
N -2.483 -4.101 1.847
C -1.513 -4.840 1.275
N -0.280 -4.467 0.917
C 0.099 -3.199 1.147
C -0.823 -2.357 1.732
C -0.071 1.640 -0.038
O -1.268 2.365 0.116
C 1.062 2.614 0.320
O 1.418 3.476 -0.732
C 2.576 3.055 -1.437
C 2.289 1.972 -2.460
C 1.526 0.774 -1.901
C 0.089 1.147 -1.499
C -0.847 0.011 -1.852
F -2.119 0.246 -1.482
F -0.489 -1.146 -1.276
F -0.868 -0.199 -3.172
H -0.577 -0.727 3.198
H -3.351 -1.067 1.985
H -2.902 -1.555 3.641
H -1.763 -5.874 1.077
H 1.099 -2.912 0.855
H -2.012 1.769 -0.002
H 0.686 3.227 1.140
H 1.927 2.047 0.664
H 2.966 3.943 -1.931
H 3.328 2.707 -0.720
H 3.242 1.637 -2.875
H 1.714 2.400 -3.284
H 1.486 0.007 -2.673
H 2.046 0.333 -1.050
H -0.246 1.993 -2.102